# Isomers, computed (gas phase, 298.15 K)

## C8H14F3PS (±1 kJ/mol)

isomer,ΔH relative to the lowest isomer listed (kJ/mol)
CP(C)[C@H]1CC[C@H](C(F)(F)F)CS1,0.0
CP(C)[C@H]1CC[C@@H](C(F)(F)F)CS1,15.4

## C7H10 (±1.4 kJ/mol)

isomer,ΔH relative to the lowest isomer listed (kJ/mol)
C=C/C=C(\C)C=C,0.0
C#C/C=C(\C)CC,60.0
C=C(C)CC#CC,63.2
C=C=CCC(=C)C,74.5
C#CC/C(C)=C/C,76.8
C#CC[C@H](C)C=C,86.4
C#C[C@H](C)CC=C,87.7
C=C=CCCC=C,88.6
CC#CC1CCC1,92.5
CC#CCC1CC1,102.5
CCC#CC1CC1,103.9
C#CCC1CCC1,107.7

## C17H22ClF3O2 (±1.4 kJ/mol)

isomer,ΔH relative to the lowest isomer listed (kJ/mol)
C#C[C@H]1C[C@H]2[C@@H]1[C@@H](OCC1CCCCCC1)O[C@]2(Cl)C(F)(F)F,0.0
C#C[C@H]1C[C@H]2[C@@H]1[C@H](OCC1CCCCCC1)O[C@@]2(Cl)C(F)(F)F,3.8
C#C[C@H]1C[C@H]2[C@@H]1[C@H](OCC1CCCCCC1)O[C@]2(Cl)C(F)(F)F,4.6

## C3H4F2 (±0.6 kJ/mol)

isomer,ΔH relative to the lowest isomer listed (kJ/mol)
F/C=C/CF,0.0
F/C=C\CF,1.0

## C8H11N3S (±0.9 kJ/mol)

isomer,ΔH relative to the lowest isomer listed (kJ/mol)
C1C[C@H]2c3snnc3CC[C@H]2N1,0.0
C1C[C@H]2c3snnc3CC[C@@H]2N1,15.6

## C12H12O (±1 kJ/mol)

isomer,ΔH relative to the lowest isomer listed (kJ/mol)
C=C/C=C/[C@H](C=O)c1ccccc1,0.0
C=C/C=C\[C@H](C=O)c1ccccc1,5.6